**Reaction energies (computed, isolated molecules, 298.15 K, ±0.8 kcal/mol)**

reaction: type; reaction enthalpy (kcal/mol); ΔG (kcal/mol)
CSc1cc(C2CC2)nc(OC(C)=O)n1 + [H][H] -> CSc1cc(C(C)C)nc(OC(C)=O)n1: opening of the three-membered ring with hydrogen; -35.3; -27.5
CSc1cc(C2CC2)nc(OC(C)=O)n1 + OO -> CC(=O)Oc1nc(C2CC2)cc(S(C)=O)n1 + O: oxidation of the sulfur atom with hydrogen peroxide; -46.8; -45.2
CSc1cc(C2CC2)nc(OC(C)=O)n1 + O[N+](=O)[O-] -> CSc1nc(OC(C)=O)nc(C2CC2)c1[N+](=O)[O-] + O: nitration of the aromatic ring with nitric acid; -22.2; -20.2
CSc1cc(C2CC2)nc(OC(C)=O)n1 + O -> CC(=O)O + CSc1cc(C2CC2)nc(O)n1: hydrolysis of the C(=O)-O bond; -7.4; -8.4
CC(=O)CCSSCOC(F)(F)F + C#N -> CC(O)(C#N)CCSSCOC(F)(F)F: addition of hydrogen cyanide to the carbonyl group; -8.9; 3.6
CC(=O)CCSSCOC(F)(F)F + ClCl -> CC(=O)CC(Cl)SSCOC(F)(F)F + Cl: chlorination of a saturated carbon; -26.6; -25.6
CC(=O)CCSSCOC(F)(F)F + C -> CC(C)=O + CCSSCOC(F)(F)F: exchange of groups with methane; 3.1; 0.1
CC(=O)CCSSCOC(F)(F)F + NO -> CC(CCSSCOC(F)(F)F)=NO + O: oxime formation; -10.0; -8.4
O=C(OCc1ccccc1)C(O)C(F)(F)F -> O=C(OCc1ccccc1)C(=O)C(F)(F)F + [H][H]: loss of hydrogen from the alcohol; 31.5; 22.2
O=C(OCc1ccccc1)C(O)C(F)(F)F + ClCl -> O=C(OCc1ccccc1Cl)C(O)C(F)(F)F + Cl: chlorination of the aromatic ring; -29.2; -28.3
O=C(OCc1ccccc1)C(O)C(F)(F)F + ClCl -> O=C(OCc1ccccc1)C(O)(Cl)C(F)(F)F + Cl: chlorination of a saturated carbon; -26.4; -25.4
O=C(OCc1ccccc1)C(O)C(F)(F)F + O[N+](=O)[O-] -> O=C(OCc1ccccc1[N+](=O)[O-])C(O)C(F)(F)F + O: nitration of the aromatic ring with nitric acid; -26.7; -24.8
CC(C)CCC(C[N+](=O)[O-])C(C)C + C -> CC(C)C(C)C[N+](=O)[O-] + CCC(C)C: exchange of groups with methane; 1.3; -1.4
CC(C)CCC(C[N+](=O)[O-])C(C)C + 3 [H][H] -> CC(C)CCC(CN)C(C)C + 2 O: reduction of the nitro group with hydrogen; -102.0; -98.5
CC(C)CCC(C[N+](=O)[O-])C(C)C + ClCl -> CC(C)CC(Cl)C(C[N+](=O)[O-])C(C)C + Cl: chlorination of a saturated carbon; -29.8; -28.5
CC(C)CCC(C[N+](=O)[O-])C(C)C + ClCl -> CC(C)C(Cl)CC(C[N+](=O)[O-])C(C)C + Cl: chlorination of a saturated carbon; -33.1; -31.7